Vibrations (computed, gas phase, harmonic)

CC(C)[C@@](N)(C#N)CC(F)(F)F, C7H11F3N2

Harmonic vibrations (cm^-1): 9, 66, 107, 136, 146, 178, 206, 231, 249, 304, 317, 327, 372, 394, 414, 433, 470, 538, 544, 600, 630, 668, 745, 839, 880, 884, 928, 939, 978, 1001, 1020, 1104, 1140, 1169, 1205, 1219, 1239, 1296, 1316, 1329, 1349, 1379, 1411, 1419, 1432, 1469, 1498, 1510, 1517, 1530, 1677, 2274, 3040, 3044, 3050, 3089, 3116, 3122, 3126, 3129, 3156, 3530, 3611
Zero-point energy: 4.962 eV
Entropy at 298.15 K (vibrations below 60 cm^-1 counted as 60): 462.7 J/(mol K)
Rotational constants (GHz): 1.514, 0.601, 0.585

CC(C)(C)c1cccc2cc(C(F)(F)F)[nH]c12, C13H14F3N

Harmonic vibrations (cm^-1): 8, 64, 90, 94, 104, 192, 192, 216, 234, 246, 276, 321, 324, 331, 345, 373, 378, 390, 428, 430, 510, 530, 546, 568, 599, 626, 628, 656, 698, 752, 760, 793, 822, 835, 880, 916, 944, 952, 963, 964, 979, 992, 1046, 1052, 1091, 1109, 1162, 1164, 1210, 1224, 1227, 1244, 1249, 1267, 1314, 1338, 1353, 1403, 1406, 1408, 1433, 1446, 1477, 1484, 1493, 1494, 1511, 1513, 1529, 1545, 1613, 1643, 1654, 3032, 3035, 3039, 3107, 3108, 3114, 3115, 3119, 3122, 3186, 3202, 3217, 3268, 3693
Zero-point energy: 6.720 eV
Entropy at 298.15 K (vibrations below 60 cm^-1 counted as 60): 515.6 J/(mol K)
Rotational constants (GHz): 0.789, 0.309, 0.243

ON1C=CNC=C1, C4H6N2O

Harmonic vibrations (cm^-1): 106, 304, 349, 394, 395, 511, 517, 657, 659, 742, 781, 802, 918, 922, 934, 1000, 1065, 1067, 1219, 1226, 1306, 1372, 1384, 1448, 1505, 1668, 1711, 3220, 3221, 3239, 3241, 3662, 3666
Zero-point energy: 2.803 eV
Entropy at 298.15 K (vibrations below 60 cm^-1 counted as 60): 325.7 J/(mol K)
Rotational constants (GHz): 5.003, 2.815, 2.041

CCc1nsc(B(O)O/C=C(\F)NC(C)=O)n1, C8H11BFN3O3S

Harmonic vibrations (cm^-1): 16, 26, 31, 39, 44, 68, 74, 114, 119, 132, 149, 197, 205, 234, 257, 336, 341, 358, 388, 454, 487, 503, 507, 527, 586, 595, 618, 649, 652, 689, 720, 753, 781, 798, 846, 848, 860, 946, 955, 1006, 1031, 1037, 1063, 1085, 1100, 1106, 1175, 1268, 1282, 1318, 1331, 1340, 1348, 1369, 1411, 1413, 1449, 1462, 1471, 1478, 1489, 1491, 1506, 1514, 1532, 1782, 1798, 3047, 3058, 3063, 3116, 3128, 3131, 3137, 3180, 3236, 3590, 3804
Zero-point energy: 5.582 eV
Entropy at 298.15 K (vibrations below 60 cm^-1 counted as 60): 584.4 J/(mol K)
Rotational constants (GHz): 1.249, 0.140, 0.133

Cc1cccc(C(=O)Cc2ccccc2)c1, C15H14O

Harmonic vibrations (cm^-1): 18, 19, 24, 50, 99, 145, 165, 204, 217, 305, 341, 384, 410, 419, 464, 477, 485, 533, 550, 604, 630, 692, 708, 710, 728, 766, 793, 850, 862, 883, 917, 927, 946, 958, 991, 997, 1007, 1013, 1017, 1019, 1051, 1068, 1080, 1102, 1123, 1161, 1174, 1191, 1202, 1220, 1232, 1296, 1311, 1317, 1339, 1346, 1368, 1418, 1460, 1482, 1490, 1498, 1504, 1525, 1533, 1632, 1635, 1652, 1653, 1733, 3041, 3062, 3109, 3116, 3132, 3166, 3173, 3178, 3188, 3191, 3195, 3197, 3208, 3214
Zero-point energy: 6.714 eV
Entropy at 298.15 K (vibrations below 60 cm^-1 counted as 60): 496.8 J/(mol K)
Rotational constants (GHz): 1.027, 0.303, 0.275